# Computed geometry (gas phase, Å, at the energy minimum)

24
C10H12OS
H 0.3818 0.1279 -1.2553
H 2.5271 0.0169 0.1052
H 1.6446 3.8108 0.2360
H 2.5102 -0.4368 2.5185
C 2.6052 3.3028 0.2820
C 1.5575 0.0562 0.5856
H 0.4134 1.6459 1.6175
C -1.7139 -1.4726 -0.7392
H -4.5021 -2.7425 -1.9213
H 0.6985 -0.6369 2.5235
H 2.7261 2.6600 -0.5876
H -3.1536 -1.0007 -3.5349
S 2.7487 2.3428 1.7995
H -0.5710 -1.6251 1.0617
C 1.5640 -0.1834 2.0653
C -0.5806 -1.1435 0.0922
C 1.4061 1.2191 1.5501
C 0.4128 -0.3202 -0.2685
O -1.8039 -0.8970 -1.9722
H -2.9657 -2.8790 0.3500
C -2.9423 -1.3676 -2.5481
C -2.7811 -2.2964 -0.5351
H 3.3993 4.0457 0.2926
C -3.5812 -2.2264 -1.7176

Structure: CS[C@@H]1C[C@H]1/C=C/c1ccco1

24
C10H12OS
H -0.6670 0.5035 1.0001
C 1.6781 0.7859 -0.6964
C -2.6058 -1.0861 -0.9330
H 3.5601 1.0888 -1.7435
S -3.0081 -1.1557 0.8228
C 1.0477 -0.8446 1.1169
H 2.8829 -0.7400 0.1394
H 2.1500 3.0711 -3.0109
H -1.6429 -0.1468 3.1750
C 0.5547 2.3709 -1.7149
C 2.5333 1.3685 -1.5867
H -0.3554 -1.4221 3.4045
H -3.5194 -0.8273 -1.4629
H -2.2510 -2.0515 -1.2864
C -0.9584 -0.8450 2.7183
C -0.3336 -0.4361 1.4088
H -1.8496 -0.3248 -1.1151
C 1.8002 2.4005 -2.2469
C 1.8929 -0.3101 0.2186
H -1.0501 -2.5335 1.3011
O 0.4573 1.3954 -0.7717
C -1.3973 -1.5202 1.4572
H 1.4174 -1.6876 1.6912
H -0.3359 2.9465 -1.8856

Structure: CS[C@@H]1C[C@H]1/C=C\c1ccco1

23
C12H9BrO
H -1.4877 0.1725 -0.9846
C -1.8496 1.6282 2.5783
C -0.4900 1.0899 0.6790
C 1.2184 0.0854 -0.6140
C -0.6061 1.6194 1.9560
C 2.6045 -0.7199 -2.3979
H -1.9441 2.0412 3.5723
C 1.5086 -2.2593 -0.9413
H 0.3087 -1.4191 0.6337
C 2.3349 -2.0351 -2.0333
C 2.0505 0.3428 -1.6972
H 2.2495 1.3678 -1.9724
C 0.9437 -1.2197 -0.2161
H -3.9265 1.1072 2.4202
H -3.6928 0.1754 0.1383
C -2.9631 1.1043 1.9317
H 2.7553 -2.8648 -2.5798
C -2.8307 0.5779 0.6507
H 0.2724 2.0187 2.4414
H 3.2480 -0.5235 -3.2432
C -1.5956 0.5723 0.0137
O 0.7468 1.1740 0.0729
Br 1.1449 -4.0354 -0.4085

Structure: Brc1cccc(Oc2ccccc2)c1

40
C13H23NS3
H -1.3125 -0.7812 1.0856
H 3.1564 0.5484 1.3688
C -2.6774 1.2894 2.0767
C 1.7759 -0.1050 -1.5782
H -3.6518 3.1932 1.7575
H 2.2040 -2.5867 0.8134
H 1.0379 -0.5138 1.7205
H -5.0266 2.1491 -0.2722
C -5.2303 1.2382 0.2916
C 3.5624 -1.7867 -2.2608
H 3.8486 -3.4106 -0.8618
C 3.0574 -2.7284 -1.1749
S -5.4507 1.6380 2.0313
C 2.5590 -1.9257 0.0200
H 1.6703 -1.4595 -3.2125
C 1.4312 -0.9678 -0.3631
H 2.0398 1.9199 1.2731
S 2.8191 1.2518 -0.9191
H 0.0558 1.4768 -0.1585
H -1.7297 1.7250 2.4020
H 4.3910 -1.1938 -1.8673
H 3.4017 -1.3619 0.4272
H -1.3555 -0.3906 -0.6318
C 2.3230 0.9752 0.8160
H -3.8004 2.5749 3.3986
H -6.1679 0.8142 -0.0611
C -1.2957 0.0478 0.3730
C 2.4452 -0.8613 -2.7225
N -0.0830 0.8172 0.5995
S -3.9485 0.0193 -0.0550
C 1.1293 0.0223 0.7708
H 3.9432 -2.3502 -3.1131
H -2.4125 1.8395 0.0152
H -2.8507 0.3781 2.6529
H 0.5431 -1.5629 -0.5970
C -2.5218 0.9241 0.6075
C -3.7946 2.2858 2.3486
H 2.8095 -0.1521 -3.4676
H 2.2441 -3.3430 -1.5732
H 0.8615 0.3529 -1.9602

Structure: C1CC[C@@H]2SC[C@@H](NC[C@@H]3CCSCS3)[C@@H]2C1

20
C9H9NO
C 0.7278 2.2561 -0.4928
H -2.6088 -2.6808 0.4800
H -2.7200 -0.8730 0.7662
H -1.0440 -1.0192 2.5755
C 0.8624 -0.1140 -0.8121
N -0.7206 0.7845 0.7356
H -0.7633 2.8268 0.9423
C -0.6630 -1.6093 0.4878
H -0.8960 -2.8302 2.3280
C 1.3099 1.1606 -1.1247
H 2.7820 0.4009 -2.5611
H -0.1804 -2.4289 -0.0243
C 2.3955 1.3364 -2.1198
O 2.8456 2.4095 -2.4438
C -0.2800 2.0084 0.4247
C -0.1604 -0.2667 0.1286
H 1.0595 3.2583 -0.7203
C -1.1166 -1.8621 1.9057
H 1.2988 -0.9830 -1.2889
C -2.1283 -1.7741 0.8133

Structure: O=Cc1ccnc(C2CC2)c1

21
C7H11FN2
C -0.2572 -1.9282 0.3168
C -0.3715 0.5358 0.2132
N -0.6538 0.7959 1.5537
H 1.7195 -0.5027 1.5728
H 1.1170 0.1761 -2.0615
H 0.3401 -2.8076 0.0714
H 2.4244 -1.4349 0.2416
H 1.2065 -1.5828 -1.9668
H 2.3519 0.3311 0.1496
H -0.3577 -0.7973 -2.1853
C 0.6096 -0.7145 -1.6881
N -1.5783 2.3675 0.2887
C -1.3576 1.8743 1.5221
H -0.9424 1.6438 -1.6415
C -0.9335 1.4946 -0.5786
F -1.8540 2.5007 2.5696
C 1.8230 -0.5595 0.4906
H -0.3987 -1.8918 1.3955
C 0.4475 -0.6609 -0.1726
H -1.2351 -2.0330 -0.1541
H -2.0996 3.1934 0.0630

Structure: CC(C)(C)c1c[nH]c(F)n1